**Computed geometry and vibrations (isolated molecules, Å, at the energy minimum)**

**Cc1c([C@@H](N)C(C)C)ccc2c(Oc3nnnn3CO)ncnc12, C15H19N7O2**

43
C15H19N7O2
H -5.70 1.30 0.23
H -5.72 -0.02 -0.95
H -3.65 -0.87 0.16
O 5.38 0.72 2.98
C -1.08 -1.19 -0.09
C 0.41 1.21 0.25
C -1.71 0.02 0.16
H -3.27 0.03 2.32
H -3.32 1.55 1.75
N 5.09 1.47 -1.23
C -1.84 -2.47 -0.30
N 3.10 -1.25 -0.33
H 4.35 -0.69 1.98
H -3.65 -0.48 -2.39
N -3.66 0.61 1.59
H -5.77 1.65 -1.51
H 6.28 1.06 3.03
C -3.83 1.00 -0.83
O 3.20 1.00 0.09
C -0.96 1.21 0.33
C -5.35 0.99 -0.75
H 2.81 -3.27 -0.69
C 2.47 -0.14 -0.09
N 6.42 1.26 -1.04
C -3.22 0.12 0.28
H -1.48 2.14 0.52
H -3.81 1.17 -2.98
N 0.99 -2.38 -0.42
H -2.47 -2.41 -1.18
C 5.32 -0.21 1.94
C 2.29 -2.34 -0.49
C -3.36 0.56 -2.21
N 5.44 0.43 0.64
H -3.48 2.03 -0.66
C 4.52 0.95 -0.18
H -2.48 -2.69 0.55
H 0.98 2.12 0.37
H -1.15 -3.29 -0.43
N 6.64 0.64 0.07
C 1.07 -0.01 0.01
C 0.34 -1.20 -0.17
H -2.28 0.62 -2.32
H 6.12 -0.95 1.98

Harmonic vibrations (cm^-1): 17, 26, 36, 42, 49, 62, 74, 94, 128, 134, 139, 159, 196, 201, 209, 228, 240, 253, 260, 290, 294, 308, 336, 352, 381, 392, 408, 447, 489, 492, 501, 517, 525, 558, 580, 603, 674, 680, 714, 721, 734, 748, 781, 817, 828, 839, 853, 874, 889, 913, 934, 949, 974, 975, 977, 987, 988, 1013, 1057, 1059, 1074, 1109, 1114, 1122, 1150, 1160, 1163, 1189, 1201, 1218, 1247, 1252, 1276, 1288, 1301, 1312, 1341, 1351, 1352, 1378, 1387, 1404, 1404, 1405, 1409, 1424, 1427, 1431, 1436, 1481, 1494, 1495, 1496, 1501, 1508, 1514, 1519, 1521, 1526, 1584, 1615, 1641, 1658, 1661, 3002, 3030, 3033, 3044, 3080, 3091, 3100, 3104, 3106, 3120, 3143, 3166, 3172, 3176, 3196, 3217, 3489, 3576, 3828
Zero-point energy: 910.4 kJ/mol
Entropy at 298.15 K (vibrations below 60 cm^-1 counted as 60): 660.2 J/(mol K)
Rotational constants (GHz): 0.584, 0.105, 0.102

**Cc1c([C@@](O/C(S)=N/O)(C(C)C)[C@@H](O)C#N)n[nH]c1F, C11H15FN4O3S**

35
C11H15FN4O3S
O 1.55 0.34 0.37
C 1.65 1.47 1.08
H 1.23 -3.42 -0.29
F -3.88 -0.92 2.14
C -2.92 -0.61 -0.81
H -0.60 0.36 -2.18
C 0.33 -0.06 -0.29
N -1.67 -0.47 2.63
H -2.51 -1.38 -1.47
N 0.82 2.43 0.95
C -2.65 -0.65 1.73
H -0.59 2.36 -0.24
H 2.63 -0.93 -1.65
O 1.13 3.50 1.81
H 1.37 -0.80 -2.88
N 1.99 2.10 -2.51
S 3.05 1.38 2.11
C -0.10 0.95 -1.41
C -2.15 -0.51 0.46
O -1.02 1.92 -1.01
H -2.90 0.34 -1.34
C 1.71 -1.37 -2.02
C 0.66 -1.44 -0.90
H 0.39 -2.52 0.97
C 1.09 1.58 -2.03
H -0.28 -1.79 -1.33
C -0.78 -0.22 0.72
C 1.11 -2.43 0.16
H 1.93 -2.38 -2.36
H 2.97 2.67 2.48
H -1.72 -0.49 3.63
H -3.95 -0.87 -0.60
N -0.49 -0.20 2.01
H 0.54 4.19 1.50
H 2.06 -2.13 0.59

Harmonic vibrations (cm^-1): 36, 56, 65, 68, 76, 86, 126, 131, 154, 172, 191, 209, 213, 218, 222, 237, 250, 258, 266, 281, 298, 300, 304, 336, 368, 377, 394, 416, 434, 448, 479, 541, 567, 586, 611, 636, 662, 668, 702, 729, 748, 770, 786, 891, 901, 936, 945, 963, 980, 1010, 1027, 1057, 1064, 1072, 1116, 1136, 1161, 1181, 1196, 1215, 1257, 1267, 1308, 1316, 1331, 1348, 1368, 1409, 1411, 1422, 1429, 1433, 1487, 1494, 1498, 1499, 1506, 1518, 1520, 1521, 1561, 1676, 1683, 2290, 2720, 3036, 3043, 3047, 3049, 3076, 3111, 3120, 3124, 3132, 3133, 3136, 3558, 3688, 3840
Zero-point energy: 698.0 kJ/mol
Entropy at 298.15 K (vibrations below 60 cm^-1 counted as 60): 625.6 J/(mol K)
Rotational constants (GHz): 0.408, 0.272, 0.235